## Reaction enthalpies from bond strengths, calculated (isolated molecules, 298.15 K, bond dissociation enthalpies in kJ/mol, machine-learned potential, ±2 kJ/mol)

COC(=O)CC(=O)NCO + [H][H] (hydrogen) → O (water) + CNC(=O)CC(=O)OC
Broken: O-C in COC(=O)CC(=O)NCO 386.5, H-H in [H][H] (hydrogen) 435.4
Formed: O-H in O (water) 496.4, C-H in CNC(=O)CC(=O)OC 391.2
ΔH = 821.9 - 887.6 = -65.7 kJ/mol

N#CC1CCCCC1C(=O)O + ClCl (chlorine) → N#CC1CCCCC1(Cl)C(=O)O + Cl (hydrogen chloride)
Broken: C-H in N#CC1CCCCC1C(=O)O 385.8, Cl-Cl in ClCl (chlorine) 242.0
Formed: C-Cl in N#CC1CCCCC1(Cl)C(=O)O 309.5, H-Cl in Cl (hydrogen chloride) 431.1
ΔH = 627.8 - 740.6 = -112.8 kJ/mol

CS(=O)(=O)OCCc1ccccc1 + ClCl (chlorine) → Cl (hydrogen chloride) + CS(=O)(=O)OCC(Cl)c1ccccc1
Broken: H-C in CS(=O)(=O)OCCc1ccccc1 376.5, Cl-Cl in ClCl (chlorine) 242.0
Formed: H-Cl in Cl (hydrogen chloride) 431.1, C-Cl in CS(=O)(=O)OCC(Cl)c1ccccc1 303.0
ΔH = 618.5 - 734.1 = -115.6 kJ/mol

NCCP + CCl (chloromethane) → CN (methylamine) + PCCCl
Broken: N-C in NCCP 351.6, C-Cl in CCl (chloromethane) 349.7
Formed: N-C in CN (methylamine) 352.4, C-Cl in PCCCl 348.9
ΔH = 701.3 - 701.3 = 0.0 kJ/mol